Isomers of C5H10N2O, computed (isolated molecules, 298.15 K, ±0.8 kJ/mol)

isomer	ΔH relative to the lowest isomer listed (kJ/mol)
CC(=O)C/N=C\CN	13.3
CC(=O)C/N=C/CN	0.0